Computed tautomers (gas phase, 298.15 K, ±0.4 kcal/mol)

{"tautomer_a": "NC(=O)c1ncsn1", "tautomer_b": "N=C(O)c1ncsn1", "delta_h_a_to_b_kcal_per_mol": 11.5, "delta_g_a_to_b_kcal_per_mol": 11.9}